Relaxed molecules, calculated positions (Å). Atoms in the order of the SMILES, hydrogens last

## CC(=O)C/C(=N\O)Oc1ccccc1

25
CC(=O)C/C(=N\O)Oc1ccccc1
C -3.701 -0.582 -2.011
C -2.370 -0.572 -1.311
O -2.038 -1.431 -0.529
C -1.459 0.604 -1.643
C -0.141 0.461 -0.973
N 0.896 -0.114 -1.437
O 0.633 -0.616 -2.731
O -0.119 1.000 0.268
C 0.903 0.594 1.125
C 1.852 1.522 1.509
C 2.826 1.144 2.431
C 2.838 -0.147 2.945
C 1.871 -1.066 2.542
C 0.893 -0.700 1.628
H -3.548 -0.621 -3.090
H -4.244 0.339 -1.794
H -4.280 -1.440 -1.688
H -1.942 1.521 -1.304
H -1.335 0.662 -2.723
H 1.468 -1.036 -2.946
H 1.822 2.518 1.094
H 3.573 1.859 2.741
H 3.596 -0.438 3.658
H 1.877 -2.068 2.945
H 0.130 -1.391 1.295

## CO/C=C\[C@H]1C[C@@H]1Oc1ccccc1

28
CO/C=C\[C@H]1C[C@@H]1Oc1ccccc1
C -2.404 -0.140 -3.218
O -1.591 0.361 -2.173
C -2.260 1.126 -1.271
C -1.623 1.808 -0.315
C -0.161 1.815 -0.148
C 0.516 2.940 0.608
C 0.428 1.592 1.221
O 1.633 0.895 1.321
C 1.550 -0.468 1.253
C 0.371 -1.164 1.003
C 0.405 -2.558 0.955
C 1.590 -3.251 1.146
C 2.764 -2.539 1.391
C 2.748 -1.155 1.447
H -1.771 -0.772 -3.832
H -2.805 0.674 -3.826
H -3.228 -0.734 -2.819
H -3.340 1.139 -1.365
H -2.231 2.372 0.378
H 0.409 1.377 -0.954
H -0.107 3.723 1.016
H 1.492 3.247 0.262
H -0.255 1.428 2.047
H -0.558 -0.639 0.832
H -0.512 -3.097 0.759
H 1.605 -4.330 1.104
H 3.695 -3.067 1.541
H 3.646 -0.587 1.638

## COCCN(C)/C=C/c1ccc(F)cc1

31
COCCN(C)/C=C/c1ccc(F)cc1
C -1.348 3.770 1.790
O -0.470 2.753 2.217
C 0.627 2.617 1.344
C 1.484 1.458 1.815
N 0.867 0.153 1.686
C -0.147 -0.217 2.648
C 0.767 -0.362 0.416
C -0.147 -1.250 -0.024
C -0.132 -1.837 -1.364
C 1.016 -1.884 -2.166
C 0.984 -2.420 -3.446
C -0.208 -2.934 -3.924
F -0.241 -3.465 -5.160
C -1.360 -2.932 -3.161
C -1.311 -2.384 -1.886
H -1.767 3.540 0.807
H -0.838 4.736 1.737
H -2.153 3.830 2.518
H 0.278 2.431 0.321
H 1.224 3.539 1.337
H 1.747 1.613 2.861
H 2.408 1.454 1.234
H -0.163 -1.302 2.751
H -1.144 0.126 2.358
H 0.100 0.227 3.608
H 1.538 -0.004 -0.257
H -0.964 -1.546 0.622
H 1.958 -1.522 -1.778
H 1.870 -2.462 -4.062
H -2.270 -3.352 -3.563
H -2.209 -2.371 -1.281

## O=C1CC[C@H](CCl)N1

16
O=C1CC[C@H](CCl)N1
O -1.201 -2.548 0.975
C -0.802 -1.537 0.443
C -0.774 -1.233 -1.047
C 0.104 0.011 -1.155
C -0.053 0.692 0.213
C 1.183 1.459 0.614
Cl 0.971 2.215 2.220
N -0.304 -0.436 1.082
H -1.801 -1.032 -1.355
H -0.415 -2.090 -1.608
H -0.170 0.675 -1.972
H 1.147 -0.280 -1.287
H -0.905 1.381 0.205
H 2.042 0.797 0.685
H 1.385 2.262 -0.090
H -0.407 -0.339 2.079

## C[C@H]1COC(=O)[C@@H]1S(C)(=O)=O

21
C[C@H]1COC(=O)[C@@H]1S(C)(=O)=O
C -1.704 1.655 -0.806
C -0.808 0.999 0.237
C -1.606 0.140 1.224
O -1.651 -1.183 0.653
C -0.657 -1.357 -0.229
O -0.434 -2.396 -0.781
C 0.099 -0.048 -0.412
S 1.677 -0.099 0.437
C 2.564 -1.387 -0.370
O 2.332 1.148 0.172
O 1.411 -0.493 1.790
H -2.393 2.351 -0.330
H -1.110 2.207 -1.533
H -2.292 0.907 -1.339
H -0.230 1.755 0.765
H -1.116 0.069 2.192
H -2.633 0.472 1.338
H 0.308 0.132 -1.465
H 3.505 -1.466 0.170
H 1.995 -2.309 -0.308
H 2.742 -1.099 -1.403

## CC(=O)CC/N=C\[N+](=O)[O-]

18
CC(=O)CC/N=C\[N+](=O)[O-]
C 2.358 1.086 1.541
C 1.324 0.226 0.866
O 0.741 -0.662 1.449
C 1.044 0.524 -0.594
C -0.196 -0.187 -1.092
N -1.355 0.402 -0.434
C -2.427 -0.195 -0.210
N -2.741 -1.612 -0.575
O -3.541 -2.168 0.160
O -2.204 -2.098 -1.557
H 3.268 1.130 0.943
H 1.976 2.103 1.624
H 2.577 0.697 2.530
H 1.918 0.204 -1.168
H 0.955 1.602 -0.730
H -0.318 -0.032 -2.163
H -0.121 -1.257 -0.915
H -3.260 0.239 0.326